**Computed isomers (gas phase, 298.15 K, from a machine-learned potential, ±0.19 kcal/mol)**

C6H14N2

isomer,ΔH relative to the lowest isomer listed (kcal/mol)
CN(C)[C@@]1(C)C[C@@H]1N,0.0
CN(C)[C@@]1(C)C[C@H]1N,0.2

C6H11NO3

isomer,ΔH relative to the lowest isomer listed (kcal/mol)
O=[N+]([O-])[C@@H]1CCCC[C@H]1O,0.0
O=[N+]([O-])[C@@H]1CCCC[C@@H]1O,0.5